**Reaction thermochemistry, calculated (isolated molecules, 298.15 K, ±3 kJ/mol)**

reaction                                                                            heat of reaction (kJ/mol)  ΔG (kJ/mol)  log10 K
C#CCC(C)COC(C)=O + ClCl (chlorine) ⇌ C#CC(Cl)C(C)COC(C)=O + Cl (hydrogen chloride)  -112.1                     -109.6       19.2